## Reaction enthalpies from bond strengths (computed, isolated molecules, 298.15 K, bond dissociation enthalpies in kJ/mol, from a machine-learned potential, ±2 kJ/mol)

CC(CO)c1cnno1 + hydrogen bromide, Br -> CC(Br)c1cnno1 + methanol, CO; broken C-C in CC(CO)c1cnno1 308, Br-H in hydrogen bromide, Br 365; formed C-Br in CC(Br)c1cnno1 231, C-H in methanol, CO 402; ΔH 673 - 633 = 40 kJ/mol